Computed bond dissociation enthalpies (gas phase, 298.15 K, ±2 kJ/mol):

C=CC(OC(C)=O)c1ccc(C#N)cc1

bond: radicals formed | bond dissociation enthalpy (kJ/mol)
C-C: C=CC(OC(C)=O)c1cc[c]cc1 + [C]#N | 560
C-H: C=CC(OC(C)=O)c1c[c]c(C#N)cc1 + hydrogen atom, [H] | 479
C-H: C=CC(OC(C)=O)c1[c]cc(C#N)cc1 + hydrogen atom, [H] | 478
C-H: [CH]=CC(OC(C)=O)c1ccc(C#N)cc1 + hydrogen atom, [H] | 469
C-H: C=[C]C(OC(C)=O)c1ccc(C#N)cc1 + hydrogen atom, [H] | 459
C-O: C=CC([O])c1ccc(C#N)cc1 + acetyl radical, C[C]=O | 422
C-H: [CH2]C(=O)OC(C=C)c1ccc(C#N)cc1 + hydrogen atom, [H] | 412
C-C: C=CC(O[C]=O)c1ccc(C#N)cc1 + methyl radical, [CH3] | 396
C-C: C=C[CH]OC(C)=O + N#Cc1cc[c]cc1 | 364
C-C: vinyl radical, [CH]=C + CC(=O)O[CH]c1ccc(C#N)cc1 | 360
C-H: C=C[C](OC(C)=O)c1ccc(C#N)cc1 + hydrogen atom, [H] | 344
C-O: C=C[CH]c1ccc(C#N)cc1 + CC([O])=O | 277

CC(C)c1ccncc1C(C)(C)C

C-H: CC(C)c1[c]cncc1C(C)(C)C + hydrogen atom, [H] | 466
C-H: CC(C)c1c[c]ncc1C(C)(C)C + hydrogen atom, [H] | 450
C-H: CC(C)c1ccn[c]c1C(C)(C)C + hydrogen atom, [H] | 436
C-H: [CH2]C(C)c1ccncc1C(C)(C)C + hydrogen atom, [H] | 425
C-H: [CH2]C(C)(C)c1cnccc1C(C)C + hydrogen atom, [H] | 417
C-H: C[C](C)c1ccncc1C(C)(C)C + hydrogen atom, [H] | 395
C-C: isopropyl radical, C[CH]C + CC(C)(C)c1[c]ccnc1 | 393
C-C: CC(C)c1[c]cncc1 + tert-butyl radical, C[C](C)C | 390
C-C: methyl radical, [CH3] + C[CH]c1ccncc1C(C)(C)C | 321
C-C: C[C](C)c1cnccc1C(C)C + methyl radical, [CH3] | 320

C(#Cc1ccncc1)Cc1ccco1

C-C: [C]#CCc1ccco1 + [c]1ccncc1 | 578
C-H: C(#Cc1ccncc1)Cc1[c]cco1 + hydrogen atom, [H] | 502
C-H: C(#Cc1ccncc1)Cc1cc[c]o1 + hydrogen atom, [H] | 502
C-H: C(#Cc1ccncc1)Cc1c[c]co1 + hydrogen atom, [H] | 502
C-H: C(#Cc1[c]cncc1)Cc1ccco1 + hydrogen atom, [H] | 478
C-C: [C]#Cc1ccncc1 + [CH2]c1ccco1 | 451
C-H: C(#Cc1c[c]ncc1)Cc1ccco1 + hydrogen atom, [H] | 447
C-C: [CH2]C#Cc1ccncc1 + [c]1ccco1 | 404
C-H: C(#Cc1ccncc1)[CH]c1ccco1 + hydrogen atom, [H] | 315